**Bond dissociation enthalpies (calculated, isolated molecules, 298.15 K, ±2 kJ/mol)**

**NCc1csc([N+](=O)[O-])n1**

bond,radicals formed,bond dissociation enthalpy (kJ/mol)
C-H,NCc1[c]sc([N+](=O)[O-])n1 + [H],495
N-H,[NH]Cc1csc([N+](=O)[O-])n1 + [H],423
C-C,[CH2]N + O=[N+]([O-])c1n[c]cs1,420
C-H,N[CH]c1csc([N+](=O)[O-])n1 + [H],333
C-N,[NH2] + [CH2]c1csc([N+](=O)[O-])n1,315
C-N,NCc1cs[c]n1 + O=[N+][O-],274

**NCc1nc(-c2ccccc2)cs1**

bond,radicals formed,bond dissociation enthalpy (kJ/mol)
C-C,NCc1n[c]cs1 + [c]1ccccc1,507
C-H,NCc1nc(-c2ccccc2)[c]s1 + [H],490
C-H,NCc1nc(-c2cc[c]cc2)cs1 + [H],473
C-H,NCc1nc(-c2c[c]ccc2)cs1 + [H],471
C-H,NCc1nc(-c2[c]cccc2)cs1 + [H],469
N-H,[NH]Cc1nc(-c2ccccc2)cs1 + [H],418
C-C,[CH2]N + [c]1nc(-c2ccccc2)cs1,403
C-H,N[CH]c1nc(-c2ccccc2)cs1 + [H],321
C-N,[NH2] + [CH2]c1nc(-c2ccccc2)cs1,303

**NCc1nc(C(=O)O)cs1**

bond,radicals formed,bond dissociation enthalpy (kJ/mol)
C-H,NCc1nc(C(=O)O)[c]s1 + [H],504
C-O,NCc1nc([C]=O)cs1 + [OH],467
O-H,NCc1nc(C([O])=O)cs1 + [H],465
C-C,NCc1n[c]cs1 + O=[C]O,456
N-H,[NH]Cc1nc(C(=O)O)cs1 + [H],421
C-C,[CH2]N + O=C(O)c1cs[c]n1,415
C-H,N[CH]c1nc(C(=O)O)cs1 + [H],324
C-N,[NH2] + [CH2]c1nc(C(=O)O)cs1,310